Computed conformers of C[C@H]1CC[C@@H](F)C[C@@H]1[N+](=O)[O-] (isolated molecules, atoms numbered as in the SMILES, hydrogens last, from a machine-learned potential, ±0.4 kJ/mol):

conformer	shape	energy above the lowest (kJ/mol)
1	C7-C8-N9-O10 -63°; C1 on C2 equatorial; F6 on C5 axial; N9 on C8 equatorial	0.0
2	C7-C8-N9-O10 129°	27.0
3	C7-C8-N9-O10 -51°	27.9